# Bond dissociation enthalpies (calculated, gas phase, 298.15 K, some bonds left out, from a machine-learned potential, ±0.5 kcal/mol)

## CC(C)c1nnc[nH]1

bond	radicals formed	bond dissociation enthalpy (kcal/mol)
C-C	methyl radical ([CH3]) + C[CH]c1nnc[nH]1	78.0
C-C	isopropyl radical (C[CH]C) + [c]1nnc[nH]1	109.8
C-H	[CH2]C(C)c1nnc[nH]1 + hydrogen atom ([H])	101.5
C-H	C[C](C)c1nnc[nH]1 + hydrogen atom ([H])	86.7
C-H	CC(C)c1nn[c][nH]1 + hydrogen atom ([H])	118.0
N-H	CC(C)C1=NN=C[N]1 + hydrogen atom ([H])	100.0

## CC(C)c1nncs1

bond	radicals formed	bond dissociation enthalpy (kcal/mol)
C-C	methyl radical ([CH3]) + C[CH]c1nncs1	77.6
C-C	isopropyl radical (C[CH]C) + [c]1nncs1	105.6
C-H	[CH2]C(C)c1nncs1 + hydrogen atom ([H])	102.0
C-H	C[C](C)c1nncs1 + hydrogen atom ([H])	85.0
C-H	CC(C)c1nn[c]s1 + hydrogen atom ([H])	113.3

## CC(C)c1nnn(P(C)C)n1

bond	radicals formed	bond dissociation enthalpy (kcal/mol)
C-C	methyl radical ([CH3]) + C[CH]c1nnn(P(C)C)n1	79.8
C-C	isopropyl radical (C[CH]C) + CP(C)n1n[c]nn1	112.0
N-P	CC(C)C1=N[N]N=N1 + C[P]C	88.8
C-P	C[P]n1nnc(C(C)C)n1 + methyl radical ([CH3])	74.3
C-H	[CH2]C(C)c1nnn(P(C)C)n1 + hydrogen atom ([H])	102.8
C-H	C[C](C)c1nnn(P(C)C)n1 + hydrogen atom ([H])	87.5
C-H	[CH2]P(C)n1nnc(C(C)C)n1 + hydrogen atom ([H])	100.2

## CC(C)c1nnncc1CC1CNc2nncnc2C(Cl)C1

bond	radicals formed	bond dissociation enthalpy (kcal/mol)
C-C	methyl radical ([CH3]) + C[CH]c1nnncc1CC1CNc2nncnc2C(Cl)C1	77.9
C-C	isopropyl radical (C[CH]C) + ClC1CC(Cc2[c]nnnc2)CNc2nncnc21	98.4
C-C	CC(C)c1[c]cnnn1 + [CH2]C1CNc2nncnc2C(Cl)C1	102.2
C-C	[CH2]c1cnnnc1C(C)C + ClC1C[CH]CNc2nncnc21	78.2
C-Cl	CC(C)c1nnncc1CC1C[CH]c2ncnnc2NC1 + chlorine atom ([Cl])	70.2
C-H	[CH2]C(C)c1nnncc1CC1CNc2nncnc2C(Cl)C1 + hydrogen atom ([H])	102.4
C-H	C[C](C)c1nnncc1CC1CNc2nncnc2C(Cl)C1 + hydrogen atom ([H])	90.5
C-H	CC(C)c1nnn[c]c1CC1CNc2nncnc2C(Cl)C1 + hydrogen atom ([H])	106.7
C-H	CC(C)c1nnncc1[CH]C1CNc2nncnc2C(Cl)C1 + hydrogen atom ([H])	90.0
C-H	CC(C)c1nnncc1C[C]1CNc2nncnc2C(Cl)C1 + hydrogen atom ([H])	97.1
C-H	CC(C)c1nnncc1CC1[CH]Nc2nncnc2C(Cl)C1 + hydrogen atom ([H])	93.2
N-H	CC(C)c1nnncc1CC1C[N]c2nncnc2C(Cl)C1 + hydrogen atom ([H])	99.6
C-H	CC(C)c1nnncc1CC1CNc2nn[c]nc2C(Cl)C1 + hydrogen atom ([H])	111.9
C-H	CC(C)c1nnncc1CC1CNc2nncnc2[C](Cl)C1 + hydrogen atom ([H])	85.2
C-H	CC(C)c1nnncc1CC1[CH]C(Cl)c2ncnnc2NC1 + hydrogen atom ([H])	98.0

## CC(C)c1nnon1

bond	radicals formed	bond dissociation enthalpy (kcal/mol)
C-C	methyl radical ([CH3]) + C[CH]c1nnon1	79.8
C-C	isopropyl radical (C[CH]C) + [c]1nnon1	115.6
C-H	[CH2]C(C)c1nnon1 + hydrogen atom ([H])	103.1

## CC(C)c1nnsc1S

bond	radicals formed	bond dissociation enthalpy (kcal/mol)
C-C	methyl radical ([CH3]) + C[CH]c1nnsc1S	77.7
C-C	isopropyl radical (C[CH]C) + Sc1[c]nns1	108.1
C-S	CC(C)c1[c]snn1 + sulfanyl radical ([SH])	91.8
C-H	[CH2]C(C)c1nnsc1S + hydrogen atom ([H])	102.7
C-H	C[C](C)c1nnsc1S + hydrogen atom ([H])	89.3
S-H	CC(C)c1nnsc1[S] + hydrogen atom ([H])	77.7